Computed conformers (gas phase, atoms numbered as in the SMILES, hydrogens last, ±0.4 kJ/mol):

**N#CC/C=C/C(=O)OC[N+](=O)[O-]**

conformer: shape | relative energy (kJ/mol)
- 1: C2-C3-C4-C5 2°; C4-C5-C6-O7 3°; C5-C6-O8-C9 177°; C6-O8-C9-N10 -79°; O8-C9-N10-O11 -177° | 0.00
- 2: C2-C3-C4-C5 2°; C4-C5-C6-O7 -173°; C5-C6-O8-C9 -175°; C6-O8-C9-N10 81°; O8-C9-N10-O11 -5° | 3.41
- 3: C2-C3-C4-C5 124°; C4-C5-C6-O7 -2°; C5-C6-O8-C9 176°; C6-O8-C9-N10 -80°; O8-C9-N10-O11 -176° | 5.47
- 4: C2-C3-C4-C5 124°; C4-C5-C6-O7 -177°; C5-C6-O8-C9 -176°; C6-O8-C9-N10 79°; O8-C9-N10-O11 -4° | 6.72

**N#CC/C=C\C(=O)OC[N+](=O)[O-]**

- 1: C2-C3-C4-C5 180°; C4-C5-C6-O7 3°; C5-C6-O8-C9 176°; C6-O8-C9-N10 -78°; O8-C9-N10-O11 -177° | 0.00
- 2: C2-C3-C4-C5 -93°; C4-C5-C6-O7 -150°; C5-C6-O8-C9 -173°; C6-O8-C9-N10 81°; O8-C9-N10-O11 0° | 5.69

**N#CC/C=C/C(=O)OCc1cccs1**

- 1: C2-C3-C4-C5 1°; C4-C5-C6-O7 1°; C5-C6-O8-C9 -179°; C6-O8-C9-C10 83°; O8-C9-C10-C11 -93° | 0.00
- 2: C2-C3-C4-C5 -1°; C4-C5-C6-O7 175°; C5-C6-O8-C9 176°; C6-O8-C9-C10 -82°; O8-C9-C10-C11 93° | 3.26
- 3: C2-C3-C4-C5 1°; C4-C5-C6-O7 1°; C5-C6-O8-C9 179°; C6-O8-C9-C10 -176°; O8-C9-C10-C11 -105° | 3.33
- 4: C2-C3-C4-C5 -125°; C4-C5-C6-O7 1°; C5-C6-O8-C9 -178°; C6-O8-C9-C10 83°; O8-C9-C10-C11 -93° | 4.75
- 5: C2-C3-C4-C5 124°; C4-C5-C6-O7 -2°; C5-C6-O8-C9 -177°; C6-O8-C9-C10 82°; O8-C9-C10-C11 -92° | 4.92

**N#CCCOC(=O)/C=C/C(=O)O**

- 1: C2-C3-C4-O5 174°; C3-C4-O5-C6 80°; C4-O5-C6-O7 -1°; O5-C6-C8-C9 -179°; C8-C9-C10-O11 0° | 0.00
- 2: C2-C3-C4-O5 60°; C3-C4-O5-C6 78°; C4-O5-C6-O7 0°; O5-C6-C8-C9 -178°; C8-C9-C10-O11 1° | 0.04
- 3: C2-C3-C4-O5 59°; C3-C4-O5-C6 78°; C4-O5-C6-O7 0°; O5-C6-C8-C9 -177°; C8-C9-C10-O11 -179° | 0.89
- 4: C2-C3-C4-O5 173°; C3-C4-O5-C6 80°; C4-O5-C6-O7 -1°; O5-C6-C8-C9 -180°; C8-C9-C10-O11 180° | 1.56
- 5: C2-C3-C4-O5 -180°; C3-C4-O5-C6 -180°; C4-O5-C6-O7 0°; O5-C6-C8-C9 180°; C8-C9-C10-O11 1° | 1.66